# Vibrations of NS(=O)(=O)[C@H]1SC[C@H]2CC[C@@H]21, C6H11NO2S2, computed (isolated molecules, harmonic)

Vibrational wavenumbers, cm⁻¹: 58, 85, 115, 192, 212, 243, 258, 306, 321, 399, 406, 434, 486, 519, 561, 630, 637, 678, 726, 804, 822, 845, 910, 918, 925, 951, 1035, 1043, 1063, 1090, 1112, 1142, 1175, 1190, 1192, 1205, 1228, 1235, 1250, 1255, 1280, 1315, 1397, 1404, 1429, 1489, 1495, 1506, 1586, 3030, 3049, 3074, 3076, 3080, 3105, 3140, 3142, 3154, 3537, 3653
Zero-point energy: 110.9 kcal/mol
Entropy at 298.15 K (vibrations below 60 cm^-1 counted as 60): 427.5 J/(mol K)
Rotational constants (GHz): 1.444, 0.698, 0.539